Conformers of C#CCCCCCC#C (calculated, isolated molecules, atoms numbered as in the SMILES, hydrogens last, from a machine-learned potential, ±0.4 kJ/mol)

{"conformer": "1", "shape": "C2-C3-C4-C5 -64°; C3-C4-C5-C6 178°; C4-C5-C6-C7 178°; C5-C6-C7-C8 -64°", "energy_above_the_lowest_kj_per_mol": 0.0}
{"conformer": "2", "shape": "C2-C3-C4-C5 -179°; C3-C4-C5-C6 179°; C4-C5-C6-C7 180°; C5-C6-C7-C8 -63°", "energy_above_the_lowest_kj_per_mol": 0.6}
{"conformer": "3", "shape": "C2-C3-C4-C5 -63°; C3-C4-C5-C6 -179°; C4-C5-C6-C7 179°; C5-C6-C7-C8 63°", "energy_above_the_lowest_kj_per_mol": 0.9}
{"conformer": "4", "shape": "C2-C3-C4-C5 57°; C3-C4-C5-C6 59°; C4-C5-C6-C7 175°; C5-C6-C7-C8 -64°", "energy_above_the_lowest_kj_per_mol": 0.9}
{"conformer": "5", "shape": "C2-C3-C4-C5 -180°; C3-C4-C5-C6 180°; C4-C5-C6-C7 180°; C5-C6-C7-C8 180°", "energy_above_the_lowest_kj_per_mol": 1.5}